Enthalpies of isomers of C9H18NOP (computed, gas phase, 298.15 K, ±0.2 kcal/mol)

isomer: enthalpy above the lowest of these (kcal/mol)
C=CO[C@H](/C=C/N(C)C)P(C)C: 0.0
C=CO[C@H](/C=C\N(C)C)P(C)C: 5.6